# Bonds broken and formed (calculated, gas phase, 298.15 K, bond dissociation enthalpies in kcal/mol, ±0.5 kcal/mol)

O=C(NCO)OCO + C (methane) -> COCOC(=O)NCO + [H][H] (hydrogen); broken O-H in O=C(NCO)OCO 107.6, C-H in C (methane) 104.7; formed O-C in COCOC(=O)NCO 82.0, H-H in [H][H] (hydrogen) 104.1; ΔH 212.3 - 186.1 = 26.2 kcal/mol